Calculated enthalpies of isomers (gas phase, 298.15 K)

C8H17NO (±0.8 kJ/mol)

{"isomer": "CC[C@H]1CCC[C@@H](NO)C1", "delta_h_relative_to_the_lowest_isomer_listed_kj_per_mol": 0.0}
{"isomer": "CC[C@H]1CCC[C@H](NO)C1", "delta_h_relative_to_the_lowest_isomer_listed_kj_per_mol": 7.3}

C8H11F3O (±2 kJ/mol)

{"isomer": "CC(C)(C)CC(=C=O)C(F)(F)F", "delta_h_relative_to_the_lowest_isomer_listed_kj_per_mol": 0.0}
{"isomer": "C=C(/C=C/C(C)C)OC(F)(F)F", "delta_h_relative_to_the_lowest_isomer_listed_kj_per_mol": 26.9}
{"isomer": "CC(C)(C)C#CCOC(F)(F)F", "delta_h_relative_to_the_lowest_isomer_listed_kj_per_mol": 94.0}
{"isomer": "CC(C)CC=C=COC(F)(F)F", "delta_h_relative_to_the_lowest_isomer_listed_kj_per_mol": 107.0}
{"isomer": "CC(C)(C)CC#COC(F)(F)F", "delta_h_relative_to_the_lowest_isomer_listed_kj_per_mol": 138.9}

C6H11NOSSi (±1.9 kJ/mol)

{"isomer": "C[Si](C)(C)Oc1cncs1", "delta_h_relative_to_the_lowest_isomer_listed_kj_per_mol": 0.0}
{"isomer": "C[Si](C)(C)c1cc(O)ns1", "delta_h_relative_to_the_lowest_isomer_listed_kj_per_mol": 48.5}
{"isomer": "NCCO[SiH2]c1cccs1", "delta_h_relative_to_the_lowest_isomer_listed_kj_per_mol": 100.6}
{"isomer": "N[C@](O)(C[SiH3])c1cccs1", "delta_h_relative_to_the_lowest_isomer_listed_kj_per_mol": 194.6}
{"isomer": "C[Si](C)(C)c1cc(S)on1", "delta_h_relative_to_the_lowest_isomer_listed_kj_per_mol": 205.8}
{"isomer": "N[C@](O)([SiH3])Cc1cccs1", "delta_h_relative_to_the_lowest_isomer_listed_kj_per_mol": 217.2}

C11H8F3NO (±1.1 kJ/mol)

{"isomer": "N#CCO/C=C/c1ccc(C(F)(F)F)cc1", "delta_h_relative_to_the_lowest_isomer_listed_kj_per_mol": 0.0}
{"isomer": "N#CCO/C=C\\c1ccc(C(F)(F)F)cc1", "delta_h_relative_to_the_lowest_isomer_listed_kj_per_mol": 2.8}

C8H20N2OSi (±0.9 kJ/mol)

{"isomer": "C[Si](C)(C)[C@H]1CCCN[C@@H]1NO", "delta_h_relative_to_the_lowest_isomer_listed_kj_per_mol": 0.0}
{"isomer": "C[Si](C)(C)[C@H]1CCCN[C@H]1NO", "delta_h_relative_to_the_lowest_isomer_listed_kj_per_mol": 4.2}

C8H14NO2P (±2 kJ/mol)

{"isomer": "CC[C@H]1C(=O)NC(=O)[C@@H]1P(C)C", "delta_h_relative_to_the_lowest_isomer_listed_kj_per_mol": 0.0}
{"isomer": "CP(C)[C@H]1CC[C@@H](C(N)=O)C1=O", "delta_h_relative_to_the_lowest_isomer_listed_kj_per_mol": 37.6}
{"isomer": "CC(=O)N/C=C\\C(=O)CP(C)C", "delta_h_relative_to_the_lowest_isomer_listed_kj_per_mol": 82.0}
{"isomer": "CC(=O)O[C@H](CC#N)CP(C)C", "delta_h_relative_to_the_lowest_isomer_listed_kj_per_mol": 95.2}
{"isomer": "CC(=O)CC[C@](O)(C#N)P(C)C", "delta_h_relative_to_the_lowest_isomer_listed_kj_per_mol": 142.4}
{"isomer": "CC(=O)CCC(=O)/N=C/P(C)C", "delta_h_relative_to_the_lowest_isomer_listed_kj_per_mol": 149.4}
{"isomer": "CP(C)c1cc(NCCO)co1", "delta_h_relative_to_the_lowest_isomer_listed_kj_per_mol": 224.0}
{"isomer": "C=C(C)/C=N/OC(=O)CP(C)C", "delta_h_relative_to_the_lowest_isomer_listed_kj_per_mol": 281.9}
{"isomer": "CP(C)CC(=O)O/N=C/C1CC1", "delta_h_relative_to_the_lowest_isomer_listed_kj_per_mol": 330.2}
{"isomer": "CP(C)/C=N/OC(=O)CC1CC1", "delta_h_relative_to_the_lowest_isomer_listed_kj_per_mol": 349.7}
{"isomer": "CP(C)[C@H]1CCC=C[C@@H]1[N+](=O)[O-]", "delta_h_relative_to_the_lowest_isomer_listed_kj_per_mol": 398.3}
{"isomer": "C=CC[P@](C)[C@@H]1CC[C@H]1[N+](=O)[O-]", "delta_h_relative_to_the_lowest_isomer_listed_kj_per_mol": 494.5}